**Computed electron affinities of radicals (isolated molecules, 298.15 K, from a machine-learned potential, ±0.4 kcal/mol)**

radical	anion	electron affinity (kcal/mol)
COC1CCN(CCC2(C([O])=O)CCCCC2)C1	COC1CCN(CCC2(C(=O)[O-])CCCCC2)C1	81.1
[NH]C(=O)CC(=O)Br	[NH-]C(=O)CC(=O)Br	80.5
NC(=O)[CH]C(=O)Br	NC(=O)[CH-]C(=O)Br	81.5
[C]#CCC1CN1	[C-]#CCC1CN1	74.4
C#CCC1C[N]1	C#CCC1C[N-]1	25.8